Calculated tautomers (gas phase, 298.15 K, ±2 kJ/mol)

| tautomer A | tautomer B | ΔH (A to B) (kJ/mol) | ΔG (A to B) (kJ/mol) |
| --- | --- | --- | --- |
| N#CCNc1cccc(O)c1 | N#CCN=C1C=CCC(O)=C1 | 83 | 82 |
| N#CCNc1cccc(O)c1 | N#CCN=C1CC=CC(=O)C1 | 75 | 73 |
| N#CCNc1cccc(O)c1 | N#CCN=C1C=C(O)C=CC1 | 87 | 87 |
| N#CCNc1cccc(O)c1 | N#CCNC1=CC=CC(=O)C1 | 61 | 58 |
| C#CNNc1nc[nH]n1 | C#CNNc1ncn[nH]1 | -5 | -5 |
| C#CNNc1nc[nH]n1 | C#CNN=c1[nH]cn[nH]1 | 33 | 32 |
| C#CNNc1nc[nH]n1 | C#CNNc1nnc[nH]1 | 23 | 22 |
| C#CNNc1nc[nH]n1 | C#CNN=c1nc[nH][nH]1 | 78 | 80 |
| CCCC(=O)C=CCC(C)C | CCC=C(O)CC=CC(C)C | 52 | 54 |
| CCCC(=O)C=CCC(C)C | CCCC(O)=CC=CC(C)C | 33 | 34 |
| CCCC(=O)C=CCC(C)C | CCC=C(O)C=CCC(C)C | 40 | 41 |
| CCCC(=O)C=CCC(C)C | CCCC(=O)CC=CC(C)C | 9 | 11 |
| C=CN1CCC(OC)CC1=O | C=CN1CCC(OC)C=C1O | 91 | 90 |